Calculated bond dissociation enthalpy by substituent (gas phase, 298.15 K, machine-learned potential, ±0.4 kcal/mol)

| substituent | molecule | product | bond dissociation enthalpy (kcal/mol) |
| --- | --- | --- | --- |
| hydroxy | Cc1cc(O)[nH]n1 | CC1=N[N]C(O)=C1 + [H] | 93.1 |
| mercapto | Cc1cc(S)[nH]n1 | CC1=N[N]C(S)=C1 + [H] | 97.0 |
| 2-oxopropyl | CC(=O)Cc1cc(C)n[nH]1 | CC(=O)CC1=CC(C)=N[N]1 + [H] | 103.6 |
| acetyl | CC(=O)c1cc(C)n[nH]1 | CC(=O)C1=CC(C)=N[N]1 + [H] | 107.2 |
| methoxycarbonyl | COC(=O)c1cc(C)n[nH]1 | COC(=O)C1=CC(C)=N[N]1 + [H] | 108.9 |

| substituent | molecule | product | bond dissociation enthalpy (kcal/mol) |
| --- | --- | --- | --- |
| 4-cyanophenyl | CC(=N)OCc1ccc(C#N)cc1 | CC(=N)O[CH]c1ccc(C#N)cc1 + [H] | 84.3 |
| ethynyl | C#CCOC(C)=N | C#C[CH]OC(C)=N + [H] | 87.3 |
| ethyl | CCCOC(C)=N | CC[CH]OC(C)=N + [H] | 98.1 |
| isopropyl | CC(=N)OCC(C)C | CC(=N)O[CH]C(C)C + [H] | 98.2 |
| nitro | CC(=N)OC[N+](=O)[O-] | CC(=N)O[CH][N+](=O)[O-] + [H] | 99.4 |

| substituent | molecule | product | bond dissociation enthalpy (kcal/mol) |
| --- | --- | --- | --- |
| aminomethyl | CN(C)c1c[nH]c2cc(CN)ccc12 | CN(C)c1c[nH]c2cc(CN)c[c]c12 + [H] | 112.2 |
| hydroxy | CN(C)c1c[nH]c2cc(O)ccc12 | CN(C)c1c[nH]c2cc(O)c[c]c12 + [H] | 112.5 |
| ethynyl | C#Cc1ccc2c(N(C)C)c[nH]c2c1 | C#Cc1c[c]c2c(N(C)C)c[nH]c2c1 + [H] | 112.6 |
| acetoxy | CC(=O)Oc1ccc2c(N(C)C)c[nH]c2c1 | CC(=O)Oc1c[c]c2c(N(C)C)c[nH]c2c1 + [H] | 112.7 |
| nitro | CN(C)c1c[nH]c2cc([N+](=O)[O-])ccc12 | CN(C)c1c[nH]c2cc([N+](=O)[O-])c[c]c12 + [H] | 113.1 |